# Bond lengths and angles, computed (gas phase, atoms numbered as in the SMILES, hydrogens last)

## O=S(=O)(c1cc2cscc2cn1)c1ncc[nH]1

bond     length (Å)
O1=S2    1.434
S2=O3    1.427
S2-C4    1.767
C4:C5    1.360
C5:C6    1.424
C6:C7    1.383
C7:S8    1.696
S8:C9    1.693
C9:C10   1.383
C10:C11  1.429
C11:N12  1.302
S2-C13   1.751
C13:N14  1.312
N14:C15  1.370
C15:C16  1.374
C16:N17  1.364
N12:C4   1.371
N17:C13  1.355
C10:C6   1.434

angle      value (degrees)
O1-S2-O3   121.2
O1-S2-C4   109.2
O1-S2-C13  104.5
O3-S2-C4   107.7
O3-S2-C13  110.4
C4-S2-C13  102.3
S2-C4-C5   119.3
S2-C4-N12  113.9
C5-C4-N12  126.8
C4-C5-C6   116.6
C5-C6-C7   130.0
C5-C6-C10  117.9
C7-C6-C10  112.1
C6-C7-S8   110.7

## COOC/C=C/Cc1ccccc1

bond     length (Å)
C1-O2    1.412
O2-O3    1.453
O3-C4    1.423
C4-C5    1.493
C5=C6    1.332
C6-C7    1.505
C7-C8    1.502
C8:C9    1.394
C9:C10   1.391
C10:C11  1.391
C11:C12  1.391
C12:C13  1.391
C13:C8   1.394

angle        value (degrees)
C1-O2-O3     105.6
O2-O3-C4     105.8
O3-C4-C5     112.8
C4-C5-C6     122.9
C5-C6-C7     125.8
C6-C7-C8     114.1
C7-C8-C9     120.8
C7-C8-C13    120.5
C9-C8-C13    118.7
C8-C9-C10    120.8
C9-C10-C11   120.1
C10-C11-C12  119.6
C11-C12-C13  120.1
C12-C13-C8   120.8

## COC(=O)C(CCc1ccccc1)(OC)OC

bond     length (Å)
C1-O2    1.433
O2-C3    1.337
C3=O4    1.199
C3-C5    1.543
C5-C6    1.525
C6-C7    1.530
C7-C8    1.508
C8:C9    1.393
C9:C10   1.393
C10:C11  1.389
C11:C12  1.393
C12:C13  1.389
C5-O14   1.406
O14-C15  1.421
C5-O16   1.398
O16-C17  1.418
C13:C8   1.397

angle       value (degrees)
C1-O2-C3    114.2
O2-C3-O4    124.5
O2-C3-C5    109.8
O4-C3-C5    125.7
C3-C5-C6    112.5
C3-C5-O14   109.4
C3-C5-O16   104.6
C6-C5-O14   105.1
C6-C5-O16   113.4
O14-C5-O16  111.9
C5-C6-C7    114.5
C6-C7-C8    114.6
C7-C8-C9    121.2
C7-C8-C13   120.2

## C[S@@](=O)C[C@H](F)Cl

bond    length (Å)
C1-S2   1.795
S2=O3   1.482
S2-C4   1.817
C4-C5   1.506
C5-F6   1.364
C5-Cl7  1.773

angle      value (degrees)
C1-S2-O3   107.1
C1-S2-C4   94.9
O3-S2-C4   105.2
S2-C4-C5   108.8
C4-C5-F6   109.6
C4-C5-Cl7  110.1
F6-C5-Cl7  108.6

## CN(C)CCCS

bond   length (Å)
C1-N2  1.452
N2-C3  1.452
N2-C4  1.456
C4-C5  1.522
C5-C6  1.522
C6-S7  1.815

angle     value (degrees)
C1-N2-C3  109.8
C1-N2-C4  111.5
C3-N2-C4  109.8
N2-C4-C5  113.3
C4-C5-C6  113.6
C5-C6-S7  114.3

## CC(=O)c1ccnc2c1CCC[C@@H]2O

bond     length (Å)
C1-C2    1.510
C2=O3    1.213
C2-C4    1.501
C4:C5    1.394
C5:C6    1.384
C6:N7    1.330
N7:C8    1.336
C8:C9    1.403
C9-C10   1.510
C10-C11  1.524
C11-C12  1.520
C12-C13  1.511
C13-O14  1.409
C9:C4    1.405
C13-C8   1.517

angle      value (degrees)
C1-C2-O3   120.7
C1-C2-C4   118.0
O3-C2-C4   121.2
C2-C4-C5   118.8
C2-C4-C9   122.1
C5-C4-C9   119.0
C4-C5-C6   119.4
C5-C6-N7   122.4
C6-N7-C8   118.5
N7-C8-C9   124.0
N7-C8-C13  113.5
C9-C8-C13  122.5
C8-C9-C10  120.3
C8-C9-C4   116.6